Computed tautomers (isolated molecules, 298.15 K, from a machine-learned potential, ±0.6 kcal/mol):

| tautomer A | tautomer B | ΔH (A to B) (kcal/mol) | ΔG (A to B) (kcal/mol) |
| --- | --- | --- | --- |
| CC(=O)N=c1cnc(C(C)(C)C)c[nH]1 | CC(=O)Nc1cnc(C(C)(C)C)cn1 | -8.7 | -9.2 |
| C=C(O)N=c1cnc(C(C)(C)C)c[nH]1 | CC(=O)Nc1cnc(C(C)(C)C)cn1 | -33.2 | -34.3 |
| CC(O)=Nc1cnc(C(C)(C)C)cn1 | CC(=O)Nc1cnc(C(C)(C)C)cn1 | -5.5 | -6.5 |
| C=C(O)Nc1cnc(C(C)(C)C)cn1 | CC(=O)Nc1cnc(C(C)(C)C)cn1 | -21.6 | -22.4 |